Reaction enthalpies from bond strengths (calculated, gas phase, 298.15 K, bond dissociation enthalpies in kJ/mol, ±3 kJ/mol)

CC(C)(C)c1cccc(C(=O)NCC(N)=O)c1 + ClCl (chlorine) -> Cl (hydrogen chloride) + CC(C)(C)c1cccc(C(=O)NC(Cl)C(N)=O)c1
Broken: H-C in CC(C)(C)c1cccc(C(=O)NCC(N)=O)c1 353, Cl-Cl in ClCl (chlorine) 242
Formed: H-Cl in Cl (hydrogen chloride) 431, C-Cl in CC(C)(C)c1cccc(C(=O)NC(Cl)C(N)=O)c1 283
ΔH = 595 - 714 = -119 kJ/mol